Computed bond dissociation enthalpies (gas phase, 298.15 K, ±0.02 eV)

COC(C=O)C=CC(C)C:

bond: radicals formed | bond dissociation enthalpy (eV)
C-H: COC([C]=CC(C)C)C=O + [H] (hydrogen atom) | 4.784
C-H: COC(C=O)C=[C]C(C)C + [H] (hydrogen atom) | 4.704
C-H: [CH2]C(C)C=CC(C=O)OC + [H] (hydrogen atom) | 4.421
C-C: [CH]=CC(C=O)OC + C[CH]C (isopropyl radical) | 4.355
C-H: [CH2]OC(C=O)C=CC(C)C + [H] (hydrogen atom) | 4.194
C-H: COC([C]=O)C=CC(C)C + [H] (hydrogen atom) | 3.849
C-C: CO[CH]C=O + [CH]=CC(C)C | 3.674
C-O: [CH3] (methyl radical) + CC(C)C=CC([O])C=O | 3.637
C-H: COC(C=O)C=C[C](C)C + [H] (hydrogen atom) | 3.580
C-C: C[CH]C=CC(C=O)OC + [CH3] (methyl radical) | 3.219
C-H: CO[C](C=O)C=CC(C)C + [H] (hydrogen atom) | 3.140
C-C: CO[CH]C=CC(C)C + [CH]=O (formyl radical) | 2.780
C-O: C[O] (methoxy radical) + CC(C)C=C[CH]C=O | 2.772

COC(C=O)C=CC(N)=O:

N-H: COC(C=O)C=CC([NH])=O + [H] (hydrogen atom) | 4.868
C-H: COC(C=O)C=[C]C(N)=O + [H] (hydrogen atom) | 4.764
C-H: COC([C]=CC(N)=O)C=O + [H] (hydrogen atom) | 4.710
C-C: [CH]=CC(C=O)OC + N[C]=O | 4.356
C-N: COC(C=O)C=C[C]=O + [NH2] (amino radical) | 4.333
C-H: [CH2]OC(C=O)C=CC(N)=O + [H] (hydrogen atom) | 4.198
C-H: COC([C]=O)C=CC(N)=O + [H] (hydrogen atom) | 3.853
C-C: CO[CH]C=O + [CH]=CC(N)=O | 3.683
C-O: [CH3] (methyl radical) + NC(=O)C=CC([O])C=O | 3.618
C-H: CO[C](C=O)C=CC(N)=O + [H] (hydrogen atom) | 3.100
C-O: C[O] (methoxy radical) + NC(=O)C=C[CH]C=O | 2.807
C-C: CO[CH]C=CC(N)=O + [CH]=O (formyl radical) | 2.605

COC(C=O)C=CC1CO1:

C-H: COC([C]=CC1CO1)C=O + [H] (hydrogen atom) | 4.871
C-H: COC(C=O)C=[C]C1CO1 + [H] (hydrogen atom) | 4.777
C-C: [CH]=CC(C=O)OC + [CH]1CO1 | 4.709
C-H: COC(C=O)C=CC1[CH]O1 + [H] (hydrogen atom) | 4.510
C-H: [CH2]OC(C=O)C=CC1CO1 + [H] (hydrogen atom) | 4.198
C-H: COC(C=O)C=C[C]1CO1 + [H] (hydrogen atom) | 4.018
C-H: COC([C]=O)C=CC1CO1 + [H] (hydrogen atom) | 3.840
C-C: CO[CH]C=O + [CH]=CC1CO1 | 3.705
C-O: [CH3] (methyl radical) + [O]C(C=O)C=CC1CO1 | 3.653
C-H: CO[C](C=O)C=CC1CO1 + [H] (hydrogen atom) | 3.116
C-O: C[O] (methoxy radical) + O=C[CH]C=CC1CO1 | 2.731
C-C: CO[CH]C=CC1CO1 + [CH]=O (formyl radical) | 2.716

COC(C=O)C=Cc1ccncc1:

C-C: [CH]=CC(C=O)OC + [c]1ccncc1 | 5.076
C-H: COC(C=O)C=Cc1[c]cncc1 + [H] (hydrogen atom) | 4.883
C-H: COC([C]=Cc1ccncc1)C=O + [H] (hydrogen atom) | 4.793
C-H: COC(C=O)C=Cc1c[c]ncc1 + [H] (hydrogen atom) | 4.666
C-H: COC(C=O)C=[C]c1ccncc1 + [H] (hydrogen atom) | 4.549
C-H: [CH2]OC(C=O)C=Cc1ccncc1 + [H] (hydrogen atom) | 4.203
C-H: COC([C]=O)C=Cc1ccncc1 + [H] (hydrogen atom) | 3.843
C-C: CO[CH]C=O + [CH]=Cc1ccncc1 | 3.680
C-O: [CH3] (methyl radical) + [O]C(C=O)C=Cc1ccncc1 | 3.663
C-H: CO[C](C=O)C=Cc1ccncc1 + [H] (hydrogen atom) | 3.045
C-O: C[O] (methoxy radical) + O=C[CH]C=Cc1ccncc1 | 2.665
C-C: CO[CH]C=Cc1ccncc1 + [CH]=O (formyl radical) | 2.540

COC=CC(C=O)C1CO1:

C-H: COC=[C]C(C=O)C1CO1 + [H] (hydrogen atom) | 4.822
C-H: CO[C]=CC(C=O)C1CO1 + [H] (hydrogen atom) | 4.724
C-H: COC=CC(C=O)C1[CH]O1 + [H] (hydrogen atom) | 4.519
C-H: COC=CC(C=O)[C]1CO1 + [H] (hydrogen atom) | 4.466
C-O: C[O] (methoxy radical) + [CH]=CC(C=O)C1CO1 | 4.399
C-H: [CH2]OC=CC(C=O)C1CO1 + [H] (hydrogen atom) | 4.285
C-C: [CH]=COC + O=C[CH]C1CO1 | 3.927
C-H: COC=CC([C]=O)C1CO1 + [H] (hydrogen atom) | 3.907
C-H: COC=C[C](C=O)C1CO1 + [H] (hydrogen atom) | 3.322
C-C: COC=C[CH]C=O + [CH]1CO1 | 3.161
C-C: COC=C[CH]C1CO1 + [CH]=O (formyl radical) | 2.935
C-O: [CH3] (methyl radical) + [O]C=CC(C=O)C1CO1 | 2.670

COC=CC(N)C=O:

C-H: COC=[C]C(N)C=O + [H] (hydrogen atom) | 4.817
C-H: CO[C]=CC(N)C=O + [H] (hydrogen atom) | 4.756
N-H: COC=CC([NH])C=O + [H] (hydrogen atom) | 4.409
C-O: C[O] (methoxy radical) + [CH]=CC(N)C=O | 4.394
C-H: [CH2]OC=CC(N)C=O + [H] (hydrogen atom) | 4.286
C-H: COC=CC(N)[C]=O + [H] (hydrogen atom) | 3.886
C-C: [CH]=COC + N[CH]C=O | 3.333
C-H: COC=C[C](N)C=O + [H] (hydrogen atom) | 2.853
C-N: COC=C[CH]C=O + [NH2] (amino radical) | 2.813
C-C: COC=C[CH]N + [CH]=O (formyl radical) | 2.798
C-O: [CH3] (methyl radical) + NC(C=O)C=C[O] | 2.651

COC=CCC=O:

C-H: COC=[C]CC=O + [H] (hydrogen atom) | 4.792
C-H: CO[C]=CCC=O + [H] (hydrogen atom) | 4.757
C-O: C[O] (methoxy radical) + [CH]=CCC=O | 4.369
C-H: [CH2]OC=CCC=O + [H] (hydrogen atom) | 4.236
C-C: [CH]=COC + [CH2]C=O | 4.090
C-H: COC=CC[C]=O + [H] (hydrogen atom) | 3.858
C-H: COC=C[CH]C=O + [H] (hydrogen atom) | 3.378
C-C: [CH2]C=COC + [CH]=O (formyl radical) | 2.956
C-O: [CH3] (methyl radical) + [O]C=CCC=O | 2.625

COCC=CC(C=O)c1ccccc1:

C-H: COCC=CC(C=O)c1cc[c]cc1 + [H] (hydrogen atom) | 4.901
C-H: COCC=CC(C=O)c1[c]cccc1 + [H] (hydrogen atom) | 4.893
C-H: COCC=CC(C=O)c1c[c]ccc1 + [H] (hydrogen atom) | 4.888
C-H: COCC=[C]C(C=O)c1ccccc1 + [H] (hydrogen atom) | 4.746
C-H: COC[C]=CC(C=O)c1ccccc1 + [H] (hydrogen atom) | 4.735
C-C: [CH2]OC + [CH]=CC(C=O)c1ccccc1 | 4.240
C-H: [CH2]OCC=CC(C=O)c1ccccc1 + [H] (hydrogen atom) | 4.174
C-H: COCC=CC([C]=O)c1ccccc1 + [H] (hydrogen atom) | 3.882
C-O: [CH3] (methyl radical) + [O]CC=CC(C=O)c1ccccc1 | 3.631
C-C: [CH]=CCOC + O=C[CH]c1ccccc1 | 3.586
C-C: COCC=C[CH]C=O + [c]1ccccc1 (phenyl radical) | 3.511
C-H: CO[CH]C=CC(C=O)c1ccccc1 + [H] (hydrogen atom) | 3.504
C-H: COCC=C[C](C=O)c1ccccc1 + [H] (hydrogen atom) | 3.255
C-O: C[O] (methoxy radical) + [CH2]C=CC(C=O)c1ccccc1 | 3.053
C-C: COCC=C[CH]c1ccccc1 + [CH]=O (formyl radical) | 2.752